## Deprotonation enthalpies, computed (gas phase, 298.15 K, ±0.02 eV)

### C=CC1CCN(CN)C1

ion formed: atom | deprotonation enthalpy (eV)
C=CC1CCN(C[NH-])C1: N | 16.881

### C=CN1CCC(C=O)C1

C=CN1CC[C-](C=O)C1: C | 15.530